Enthalpies of homolysis, computed (isolated molecules, 298.15 K, some bonds left out, ±0.5 kcal/mol)

O=C(CF)Nc1cccc([N+](=O)[O-])c1:

bond,radicals formed,enthalpy of homolysis (kcal/mol)
C-N,O=C(CF)Nc1c[c]ccc1 + O=[N+][O-],73.1
C-N,O=[C]CF + [NH]c1cccc([N+](=O)[O-])c1,88.2
C-C,O=[C]Nc1cccc([N+](=O)[O-])c1 + [CH2]F,89.4
C-H,O=C([CH]F)Nc1cccc([N+](=O)[O-])c1 + hydrogen atom ([H]),95.2
N-H,O=C(CF)[N]c1cccc([N+](=O)[O-])c1 + hydrogen atom ([H]),104.0
C-F,[CH2]C(=O)Nc1cccc([N+](=O)[O-])c1 + fluorine atom ([F]),107.9
C-H,O=C(CF)Nc1c[c]cc([N+](=O)[O-])c1 + hydrogen atom ([H]),113.5
C-H,O=C(CF)Nc1[c]ccc([N+](=O)[O-])c1 + hydrogen atom ([H]),114.0
C-N,[NH]C(=O)CF + O=[N+]([O-])c1c[c]ccc1,114.7
C-H,O=C(CF)Nc1[c]c([N+](=O)[O-])ccc1 + hydrogen atom ([H]),116.2
C-H,O=C(CF)Nc1cc[c]c([N+](=O)[O-])c1 + hydrogen atom ([H]),116.3

C=Cc1cccc2cc[nH]c12:

bond,radicals formed,enthalpy of homolysis (kcal/mol)
N-H,C=Cc1cccc2c1[N]C=C2 + hydrogen atom ([H]),90.8
C-H,C=[C]c1cccc2cc[nH]c12 + hydrogen atom ([H]),100.8
C-H,[CH]=Cc1cccc2cc[nH]c12 + hydrogen atom ([H]),108.0
C-H,C=Cc1c[c]cc2cc[nH]c12 + hydrogen atom ([H]),112.6
C-H,C=Cc1[c]ccc2cc[nH]c12 + hydrogen atom ([H]),112.7
C-H,C=Cc1cc[c]c2cc[nH]c12 + hydrogen atom ([H]),113.3
C-C,vinyl radical ([CH]=C) + [c]1cccc2cc[nH]c12,116.4
C-H,C=Cc1cccc2c[c][nH]c12 + hydrogen atom ([H]),118.5
C-H,C=Cc1cccc2[c]c[nH]c12 + hydrogen atom ([H]),119.4

COC1COC(C)C1:

bond,radicals formed,enthalpy of homolysis (kcal/mol)
C-O,methyl radical ([CH3]) + CC1CC([O])CO1,83.6
C-O,methoxy radical (C[O]) + CC1C[CH]CO1,85.0
C-C,COC1C[CH]OC1 + methyl radical ([CH3]),87.3
C-H,COC1[CH]OC(C)C1 + hydrogen atom ([H]),92.6
C-H,COC1CO[C](C)C1 + hydrogen atom ([H]),93.8
C-H,[CH2]OC1COC(C)C1 + hydrogen atom ([H]),95.8
C-H,CO[C]1COC(C)C1 + hydrogen atom ([H]),95.9
C-H,COC1[CH]C(C)OC1 + hydrogen atom ([H]),100.5
C-H,[CH2]C1CC(OC)CO1 + hydrogen atom ([H]),102.6

NCOC(=O)COO:

bond,radicals formed,enthalpy of homolysis (kcal/mol)
O-O,NCOC(=O)C[O] + hydroxyl radical ([OH]),47.7
C-O,[CH2]C(=O)OCN + [O]O,66.0
O-H,NCOC(=O)CO[O] + hydrogen atom ([H]),90.2
C-O,[CH2]N + [O]C(=O)COO,90.5
C-H,NCOC(=O)[CH]OO + hydrogen atom ([H]),90.5
C-N,amino radical ([NH2]) + [CH2]OC(=O)COO,91.3
C-H,N[CH]OC(=O)COO + hydrogen atom ([H]),97.0
C-O,NC[O] + O=[C]COO,100.2
N-H,[NH]COC(=O)COO + hydrogen atom ([H]),104.0

CC(C)COC(=O)C(N)N:

bond,radicals formed,enthalpy of homolysis (kcal/mol)
C-N,CC(C)COC(=O)[CH]N + amino radical ([NH2]),69.6
C-H,CC(C)COC(=O)[C](N)N + hydrogen atom ([H]),75.2
C-C,CC(C)CO[C]=O + N[CH]N,85.0
C-C,isopropyl radical (C[CH]C) + [CH2]OC(=O)C(N)N,88.8
C-C,methyl radical ([CH3]) + C[CH]COC(=O)C(N)N,89.1
C-H,C[C](C)COC(=O)C(N)N + hydrogen atom ([H]),97.0
C-H,CC(C)[CH]OC(=O)C(N)N + hydrogen atom ([H]),99.0
C-O,CC(C)C[O] + NC(N)[C]=O,99.3
N-H,CC(C)COC(=O)C([NH])N + hydrogen atom ([H]),101.5
C-H,[CH2]C(C)COC(=O)C(N)N + hydrogen atom ([H]),101.8

O=C1CCC(Br)CC1C(F)(F)F:

bond,radicals formed,enthalpy of homolysis (kcal/mol)
C-Br,O=C1CC[CH]CC1C(F)(F)F + bromine atom ([Br]),71.4
C-C,O=C1[CH]CC(Br)CC1 + F[C](F)F,89.1
C-H,O=C1[CH]CC(Br)CC1C(F)(F)F + hydrogen atom ([H]),92.7
C-H,O=C1CCC(Br)C[C]1C(F)(F)F + hydrogen atom ([H]),95.2
C-H,O=C1C[CH]C(Br)CC1C(F)(F)F + hydrogen atom ([H]),96.3
C-H,O=C1CCC(Br)[CH]C1C(F)(F)F + hydrogen atom ([H]),97.3
C-H,O=C1CC[C](Br)CC1C(F)(F)F + hydrogen atom ([H]),98.7
C-F,O=C1CCC(Br)CC1[C](F)F + fluorine atom ([F]),126.3

COC(=O)CCC(C)C1CC1:

bond,radicals formed,enthalpy of homolysis (kcal/mol)
C-C,[CH2]C(=O)OC + [CH2]C(C)C1CC1,86.6
C-C,[CH2]CC(=O)OC + C[CH]C1CC1,87.1
C-O,methyl radical ([CH3]) + CC(CCC([O])=O)C1CC1,87.3
C-C,COC(=O)CC[CH]C1CC1 + methyl radical ([CH3]),87.3
C-H,COC(=O)[CH]CC(C)C1CC1 + hydrogen atom ([H]),93.5
C-C,CO[C]=O + [CH2]CC(C)C1CC1,94.3
C-H,COC(=O)CC[C](C)C1CC1 + hydrogen atom ([H]),96.3
C-C,C[CH]CCC(=O)OC + [CH]1CC1,98.1
C-H,[CH2]OC(=O)CCC(C)C1CC1 + hydrogen atom ([H]),99.2
C-H,COC(=O)C[CH]C(C)C1CC1 + hydrogen atom ([H]),99.8
C-O,methoxy radical (C[O]) + CC(CC[C]=O)C1CC1,100.4
C-H,[CH2]C(CCC(=O)OC)C1CC1 + hydrogen atom ([H]),101.8
C-H,COC(=O)CCC(C)[C]1CC1 + hydrogen atom ([H]),106.3
C-H,COC(=O)CCC(C)C1[CH]C1 + hydrogen atom ([H]),108.6

CC(C)C(CO)CF:

bond,radicals formed,enthalpy of homolysis (kcal/mol)
C-C,CC(C)[CH]CF + [CH2]O,85.0
C-C,isopropyl radical (C[CH]C) + OC[CH]CF,86.3
C-C,methyl radical ([CH3]) + C[CH]C(CO)CF,86.6
C-C,CC(C)[CH]CO + [CH2]F,90.1
C-O,[CH2]C(CF)C(C)C + hydroxyl radical ([OH]),93.9
C-H,CC(C)C([CH]O)CF + hydrogen atom ([H]),94.1
C-H,C[C](C)C(CO)CF + hydrogen atom ([H]),96.2
C-H,CC(C)[C](CO)CF + hydrogen atom ([H]),97.0
C-H,CC(C)C([CH]F)CO + hydrogen atom ([H]),99.2
C-H,[CH2]C(C)C(CO)CF + hydrogen atom ([H]),101.1
O-H,CC(C)C(C[O])CF + hydrogen atom ([H]),104.8
C-F,[CH2]C(CO)C(C)C + fluorine atom ([F]),112.3